Molecules relaxed and distorted, computed positions (Å). Atoms in the order of the SMILES, hydrogens last

CS/C=C/C=C\C=C\CCl

Relaxed:
Positions:
C1 -0.74 2.86 4.06
S2 -1.41 2.19 2.53
C3 -0.03 1.29 1.97
C4 -0.03 0.57 0.83
C5 1.15 -0.15 0.40
C6 1.26 -0.91 -0.72
C7 0.22 -1.14 -1.69
C8 0.40 -1.86 -2.81
C9 -0.67 -2.08 -3.81
Cl10 -1.05 -3.84 -3.97
H11 -1.52 3.46 4.51
H12 -0.47 2.06 4.74
H13 0.12 3.50 3.86
H14 0.85 1.35 2.59
H15 -0.92 0.53 0.23
H16 2.02 -0.07 1.04
H17 2.21 -1.39 -0.92
H18 -0.76 -0.70 -1.52
H19 1.36 -2.32 -3.01
H20 -1.60 -1.59 -3.53
H21 -0.38 -1.76 -4.80

1.27 eV higher:
Positions:
C1 -0.74 2.86 4.06
S2 -1.41 2.19 2.53
C3 -0.03 1.29 1.97
C4 -0.03 0.57 0.83
C5 1.15 -0.15 0.40
C6 1.26 -0.91 -0.72
C7 0.22 -1.14 -1.69
C8 0.21 -1.77 -2.77
C9 -0.67 -2.08 -3.81
Cl10 -1.05 -3.84 -3.97
H11 -1.52 3.46 4.51
H12 -0.47 2.06 4.74
H13 0.12 3.50 3.86
H14 0.85 1.35 2.59
H15 -0.92 0.53 0.23
H16 2.02 -0.07 1.04
H17 2.21 -1.39 -0.92
H18 -0.76 -0.70 -1.52
H19 1.36 -2.32 -3.01
H20 -1.60 -1.59 -3.53
H21 -0.38 -1.76 -4.80

O=CNC(=O)NCl

0.26 eV higher:
Positions:
O1 -1.58 0.56 -0.98
C2 -1.22 1.02 0.01
N3 -0.07 0.62 0.72
C4 0.87 -0.40 0.38
O5 1.72 -0.68 1.13
N6 0.60 -0.95 -0.87
Cl7 1.45 -2.33 -1.30
H8 -1.74 1.83 0.57
H9 0.16 1.04 1.59
H10 -0.27 -0.76 -1.31

Relaxed:
Positions:
O1 -1.58 0.57 -1.01
C2 -1.18 1.03 0.05
N3 -0.07 0.62 0.72
C4 0.84 -0.41 0.39
O5 1.73 -0.71 1.15
N6 0.61 -0.95 -0.83
Cl7 1.47 -2.31 -1.30
H8 -1.71 1.84 0.57
H9 0.15 1.06 1.60
H10 -0.26 -0.74 -1.32

C=C[C@H](N/C=C/OC(C)=O)c1ccco1

2.37 eV higher:
Positions:
C1 -2.43 2.91 -1.34
C2 -1.50 2.28 -1.84
C3 -0.63 1.26 -1.04
N4 -0.58 0.01 -1.92
C5 0.30 -0.99 -1.42
C6 1.17 -0.96 -0.50
O7 2.09 -2.02 -0.22
C8 3.06 -1.87 0.66
C9 3.76 -3.07 0.76
O10 3.19 -0.91 1.35
C11 -1.22 0.97 0.28
C12 -0.76 1.30 1.58
C13 -1.84 0.78 2.44
C14 -2.61 0.13 1.66
O15 -2.37 0.29 0.36
H16 -2.94 3.68 -2.01
H17 -2.82 2.83 -0.39
H18 -1.08 2.41 -2.83
H19 0.38 1.64 -0.89
H20 -1.45 -0.20 -2.20
H21 0.14 -1.82 -2.04
H22 1.45 -0.10 0.15
H23 4.17 -3.46 -0.18
H24 3.11 -3.99 1.04
H25 4.60 -3.10 1.47
H26 0.11 1.87 1.87
H27 -1.71 0.88 3.51
H28 -3.50 -0.37 1.84

Relaxed:
Positions:
C1 -2.45 2.96 -1.37
C2 -1.41 2.27 -1.84
C3 -0.63 1.24 -1.06
N4 -0.53 0.04 -1.89
C5 0.30 -1.00 -1.47
C6 1.22 -0.92 -0.50
O7 2.03 -2.03 -0.30
C8 2.98 -1.92 0.65
C9 3.76 -3.20 0.77
O10 3.16 -0.93 1.31
C11 -1.18 0.98 0.30
C12 -0.79 1.32 1.55
C13 -1.76 0.77 2.45
C14 -2.67 0.15 1.67
O15 -2.34 0.26 0.35
H16 -2.95 3.69 -1.98
H17 -2.81 2.82 -0.36
H18 -1.06 2.43 -2.85
H19 0.39 1.62 -0.93
H20 -1.44 -0.29 -2.18
H21 0.20 -1.91 -2.03
H22 1.41 -0.09 0.15
H23 4.16 -3.48 -0.21
H24 3.10 -4.00 1.09
H25 4.56 -3.07 1.48
H26 0.10 1.87 1.81
H27 -1.78 0.84 3.52
H28 -3.57 -0.41 1.88

Cc1ccc(CSSCCl)cc1

Relaxed:
Positions:
C1 3.08 0.00 -1.14
C2 1.63 -0.27 -0.84
C3 0.62 0.38 -1.54
C4 -0.72 0.10 -1.28
C5 -1.08 -0.82 -0.30
C6 -2.51 -1.04 0.05
S7 -2.97 -0.26 1.65
S8 -2.58 1.71 1.31
C9 -0.85 1.88 1.77
Cl10 -0.53 1.69 3.51
C11 -0.06 -1.48 0.40
C12 1.27 -1.21 0.13
H13 3.69 -0.10 -0.25
H14 3.46 -0.70 -1.88
H15 3.21 1.00 -1.54
H16 0.87 1.11 -2.30
H17 -1.50 0.63 -1.82
H18 -2.74 -2.09 0.22
H19 -3.18 -0.66 -0.72
H20 -0.24 1.16 1.24
H21 -0.57 2.89 1.48
H22 -0.32 -2.19 1.17
H23 2.04 -1.72 0.68

0.44 eV higher:
Positions:
C1 3.07 0.04 -1.16
C2 1.61 -0.27 -0.86
C3 0.62 0.40 -1.50
C4 -0.71 0.12 -1.27
C5 -1.05 -0.80 -0.31
C6 -2.52 -1.01 0.03
S7 -2.95 -0.27 1.65
S8 -2.59 1.67 1.31
C9 -0.86 1.89 1.75
Cl10 -0.53 1.70 3.51
C11 -0.10 -1.48 0.42
C12 1.28 -1.24 0.15
H13 3.70 -0.12 -0.26
H14 3.47 -0.71 -1.88
H15 3.18 1.01 -1.56
H16 0.87 1.07 -2.30
H17 -1.48 0.61 -1.79
H18 -2.78 -2.08 0.22
H19 -3.19 -0.67 -0.70
H20 -0.24 1.18 1.27
H21 -0.56 2.88 1.47
H22 -0.31 -2.21 1.18
H23 2.02 -1.70 0.68

C=C(C)C/C(C=O)=N\C

0.24 eV higher:
Positions:
C1 -0.73 -1.18 -1.11
C2 0.23 -0.25 -1.16
C3 0.82 0.13 -2.53
C4 0.78 0.46 0.05
C5 0.28 -0.07 1.36
C6 1.17 -1.02 2.10
O7 2.27 -1.35 1.72
N8 -0.82 0.16 1.96
C9 -1.80 1.05 1.35
H10 -1.09 -1.66 -2.01
H11 -1.18 -1.48 -0.17
H12 0.75 1.24 -2.61
H13 1.93 -0.05 -2.45
H14 0.41 -0.34 -3.31
H15 1.86 0.36 0.04
H16 0.56 1.53 -0.03
H17 0.74 -1.39 3.05
H18 -1.98 1.87 2.05
H19 -2.73 0.50 1.25
H20 -1.52 1.45 0.38

Relaxed:
Positions:
C1 -0.73 -1.18 -1.11
C2 0.23 -0.25 -1.16
C3 0.86 0.17 -2.46
C4 0.78 0.46 0.05
C5 0.28 -0.07 1.36
C6 1.17 -1.02 2.10
O7 2.27 -1.35 1.72
N8 -0.82 0.16 1.96
C9 -1.80 1.05 1.35
H10 -1.09 -1.66 -2.01
H11 -1.18 -1.48 -0.17
H12 0.75 1.24 -2.61
H13 1.93 -0.05 -2.45
H14 0.41 -0.34 -3.31
H15 1.86 0.36 0.04
H16 0.56 1.53 -0.03
H17 0.74 -1.39 3.05
H18 -1.98 1.87 2.05
H19 -2.73 0.50 1.25
H20 -1.52 1.45 0.38

N/C=C\C=C\F

Relaxed:
Positions:
N1 0.14 0.44 2.09
C2 0.89 -0.29 1.17
C3 0.58 -0.50 -0.12
C4 -0.58 0.06 -0.79
C5 -0.82 -0.12 -2.09
F6 -1.91 0.41 -2.68
H7 0.68 0.81 2.85
H8 -0.48 1.13 1.70
H9 1.76 -0.77 1.58
H10 1.24 -1.13 -0.70
H11 -1.30 0.65 -0.24
H12 -0.21 -0.69 -2.78

5.04 eV higher:
Positions:
N1 0.09 0.44 1.94
C2 0.91 -0.14 1.15
C3 0.51 -0.26 -0.29
C4 -0.55 -0.19 -0.96
C5 -0.70 -0.09 -2.12
F6 -1.89 0.39 -2.62
H7 0.69 0.81 2.61
H8 -0.51 1.27 1.88
H9 1.72 -0.81 1.53
H10 1.23 -1.16 -0.81
H11 -1.28 0.52 -0.26
H12 -0.16 -0.73 -2.80

C=CC[C@H](Nc1ccc(Cl)cc1)C(=O)O

Relaxed:
Positions:
C1 -1.87 -2.42 2.12
C2 -0.60 -2.39 1.70
C3 -0.19 -2.59 0.28
C4 0.45 -1.33 -0.31
N5 -0.51 -0.23 -0.28
C6 -0.02 1.09 -0.24
C7 1.23 1.43 -0.76
C8 1.66 2.75 -0.74
C9 0.84 3.73 -0.21
Cl10 1.38 5.38 -0.18
C11 -0.41 3.41 0.31
C12 -0.83 2.09 0.29
C13 0.89 -1.65 -1.73
O14 1.88 -2.28 -1.97
O15 0.06 -1.22 -2.69
H16 -2.68 -2.62 1.44
H17 -2.12 -2.26 3.16
H18 0.19 -2.19 2.41
H19 -1.06 -2.87 -0.33
H20 0.54 -3.39 0.20
H21 1.36 -1.09 0.26
H22 -1.22 -0.39 0.41
H23 1.88 0.68 -1.19
H24 2.62 3.01 -1.15
H25 -1.03 4.19 0.73
H26 -1.80 1.84 0.69
H27 -0.63 -0.70 -2.23

0.29 eV higher:
Positions:
C1 -1.87 -2.42 2.12
C2 -0.60 -2.39 1.70
C3 -0.19 -2.59 0.28
C4 0.45 -1.33 -0.31
N5 -0.51 -0.23 -0.28
C6 -0.02 1.09 -0.24
C7 1.23 1.43 -0.76
C8 1.66 2.75 -0.74
C9 0.84 3.73 -0.21
Cl10 1.34 5.25 -0.18
C11 -0.41 3.41 0.31
C12 -0.83 2.09 0.29
C13 0.89 -1.65 -1.73
O14 1.88 -2.28 -1.97
O15 0.06 -1.22 -2.69
H16 -2.68 -2.62 1.44
H17 -2.12 -2.26 3.16
H18 0.19 -2.19 2.41
H19 -1.06 -2.87 -0.33
H20 0.54 -3.39 0.20
H21 1.36 -1.09 0.26
H22 -1.22 -0.39 0.41
H23 1.88 0.68 -1.19
H24 2.62 3.01 -1.15
H25 -1.03 4.19 0.73
H26 -1.80 1.84 0.69
H27 -0.63 -0.70 -2.23